# Enthalpies of homolysis (calculated, isolated molecules, 298.15 K, ±0.4 kcal/mol)

## PCCc1ccccc1

bond: radicals formed, enthalpy of homolysis (kcal/mol)
C-H: PCCc1cc[c]cc1 + [H], 112.9
C-H: PCCc1[c]cccc1 + [H], 112.5
C-H: PCCc1c[c]ccc1 + [H], 112.5
C-C: [CH2]CP + [c]1ccccc1, 100.9
C-H: P[CH]Cc1ccccc1 + [H], 96.8
C-H: PC[CH]c1ccccc1 + [H], 86.4
P-H: [PH]CCc1ccccc1 + [H], 81.9
C-C: [CH2]P + [CH2]c1ccccc1, 73.4
C-P: [PH2] + [CH2]Cc1ccccc1, 71.3

## PCCl

C-H: P[CH]Cl + [H], 94.8
P-H: [PH]CCl + [H], 82.1
C-Cl: [CH2]P + [Cl], 78.7
C-P: [PH2] + [CH2]Cl, 67.9

## PCS

C-H: P[CH]S + [H], 90.2
S-H: PC[S] + [H], 83.9
P-H: [PH]CS + [H], 81.2
C-S: [CH2]P + [SH], 70.0
C-P: [PH2] + [CH2]S, 64.2

## PCc1ccco1

C-H: PCc1[c]cco1 + [H], 120.0
C-H: PCc1cc[c]o1 + [H], 119.9
C-H: PCc1c[c]co1 + [H], 119.8
C-C: [CH2]P + [c]1ccco1, 108.0
C-H: P[CH]c1ccco1 + [H], 83.5
P-H: [PH]Cc1ccco1 + [H], 81.8
C-P: [PH2] + [CH2]c1ccco1, 55.8